**Computed isomers (gas phase, 298.15 K)**

C18H32FNO (±0.9 kcal/mol):

isomer	ΔH relative to the lowest isomer listed (kcal/mol)
O[C@H]1CCC[C@H]1C[C@@H]1CC[C@@H]([C@@H](F)C2CCCCCC2)N1	0.0
CN(C)[C@H]1CCCC[C@@H](O[C@H]2CC[C@H](F)C2)[C@H]2CCC[C@@H]21	20.4

C14H20N2O (±0.7 kcal/mol):

isomer	ΔH relative to the lowest isomer listed (kcal/mol)
CC(=O)N[C@H]1CCC[C@H](Cc2ccccc2)N1	0.0
CC(=O)c1cccc(NCC2CCCCC2)n1	8.1
c1ccc(N[C@H]2C[C@H]3CCCC[C@@H]3CO2)nc1	11.4
c1ccc(CO[C@H]2CCN[C@H]3CCN[C@H]32)cc1	35.2
c1oc2c(c1/N=N/C1CCCCC1)CCCC2	49.0
C#C[C@H]1CC[C@H]2N[C@H](C=O)N[C@]23CCCC[C@@H]13	61.4
CC(C)(C)c1ccccc1/N=C/[C@H]1CCNO1	69.9
C=CC#C[C@H]1CC[C@@]2(N)CCCCN[C@@]12C=O	78.3

C11H14O (±0.2 kcal/mol):

isomer	ΔH relative to the lowest isomer listed (kcal/mol)
COCC/C=C/c1ccccc1	0.0
COCC/C=C\c1ccccc1	1.6

C6H9BN4O4 (±0.2 kcal/mol):

isomer	ΔH relative to the lowest isomer listed (kcal/mol)
N[C@H]1C[N@@]1B(O)OC(=O)Nc1cnoc1	0.0
N[C@H]1C[N@]1B(O)OC(=O)Nc1cnoc1	1.2

C5H7NO5 (±0.2 kcal/mol):

isomer	ΔH relative to the lowest isomer listed (kcal/mol)
CO[C@H]1C[C@H]([N+](=O)[O-])C(=O)O1	0.0
CO[C@H]1C[C@@H]([N+](=O)[O-])C(=O)O1	1.7

C8H10O3S (±0.2 kcal/mol):

isomer	ΔH relative to the lowest isomer listed (kcal/mol)
C#CC/C=C/C(=O)OC[S@](C)=O	0.0
C#CC/C=C\C(=O)OC[S@](C)=O	2.1

C10H9ClFN7S (±0.3 kcal/mol):

isomer	ΔH relative to the lowest isomer listed (kcal/mol)
NN(CSc1cc(Cl)ncn1)/C(=C/F)c1cncnn1	0.0
NN(CSc1cc(Cl)ncn1)/C(=C\F)c1cncnn1	1.5

C10H13ClO (±0.5 kcal/mol):

isomer	ΔH relative to the lowest isomer listed (kcal/mol)
Cc1ccc(CC[C@H](O)Cl)cc1	0.0
OCC[C@H](Cl)Cc1ccccc1	5.7
OCCCCc1ccc(Cl)cc1	8.8
ClCCCCOc1ccccc1	13.0
C=CC[C@H](Cl)CCc1ccco1	30.9
Cl[C@H](CCc1ccco1)C1CC1	36.2